Computed geometry and vibrations (gas phase, Å, at the energy minimum)

C[S@](=O)C1=C[C@@H](C(=O)O)C1, C6H8O3S:

18
C[S@](=O)C1=C[C@@H](C(=O)O)C1
C 1.413 1.728 2.143
S 0.148 2.201 0.952
O -1.101 2.444 1.707
C -0.008 0.601 0.231
C -1.084 -0.191 0.150
C -0.332 -1.255 -0.641
C -0.874 -1.488 -2.023
O -0.445 -1.018 -3.042
O -1.956 -2.292 -1.984
C 0.907 -0.317 -0.558
H 1.652 2.619 2.718
H 1.005 0.953 2.787
H 2.295 1.379 1.608
H -2.101 -0.110 0.498
H -0.229 -2.210 -0.125
H -2.273 -2.370 -2.893
H 1.233 0.058 -1.524
H 1.748 -0.732 -0.004

Vibrational wavenumbers, cm⁻¹: 34, 57, 65, 133, 157, 224, 235, 307, 338, 372, 436, 472, 529, 594, 624, 689, 743, 783, 876, 903, 944, 962, 972, 989, 1036, 1112, 1124, 1150, 1162, 1193, 1197, 1264, 1299, 1327, 1405, 1454, 1473, 1480, 1626, 1816, 3043, 3074, 3089, 3145, 3150, 3161, 3241, 3769
Zero-point energy: 354 kJ/mol
Entropy at 298.15 K (vibrations below 60 cm^-1 counted as 60): 429.5 J/(mol K)
Rotational constants (GHz): 2.972, 0.554, 0.524

C[S@](=O)C1=C[C@H]([SiH3])C1, C5H10OSSi:

18
C[S@](=O)C1=C[C@H]([SiH3])C1
C -2.719 0.302 0.406
S -2.058 0.749 -1.208
O -2.408 -0.342 -2.146
C -0.369 0.506 -0.772
C 0.534 -0.343 -1.282
C 1.639 0.121 -0.349
Si 2.198 -1.139 0.916
C 0.590 1.159 0.201
H -3.801 0.384 0.340
H -2.334 0.994 1.153
H -2.422 -0.722 0.624
H 0.482 -1.092 -2.057
H 2.490 0.588 -0.850
H 3.116 -0.513 1.890
H 2.884 -2.273 0.266
H 1.002 -1.635 1.628
H 0.335 1.061 1.258
H 0.840 2.195 -0.017

Vibrational wavenumbers, cm⁻¹: 59, 62, 117, 160, 186, 214, 234, 286, 349, 382, 443, 515, 582, 651, 689, 715, 864, 894, 916, 939, 944, 950, 961, 966, 971, 993, 1087, 1114, 1148, 1170, 1199, 1218, 1261, 1326, 1453, 1471, 1478, 1618, 2244, 2248, 2255, 3042, 3051, 3057, 3117, 3148, 3160, 3227
Zero-point energy: 354 kJ/mol
Entropy at 298.15 K (vibrations below 60 cm^-1 counted as 60): 416.0 J/(mol K)
Rotational constants (GHz): 3.203, 0.726, 0.699

C[S@](=O)C1=C[C@@H]([SiH3])C1, C5H10OSSi:

18
C[S@](=O)C1=C[C@@H]([SiH3])C1
C 0.981 -1.382 -2.585
S -0.574 -1.522 -1.691
O -1.634 -0.955 -2.555
C -0.201 -0.294 -0.485
C -0.877 0.818 -0.161
C 0.021 1.135 1.021
Si -0.804 1.032 2.700
C 0.827 -0.156 0.617
H 0.938 -2.093 -3.406
H 1.072 -0.365 -2.960
H 1.801 -1.633 -1.915
H -1.757 1.288 -0.573
H 0.596 2.057 0.921
H -1.820 2.093 2.844
H -1.453 -0.290 2.817
H 0.202 1.178 3.772
H 1.843 0.046 0.281
H 0.840 -0.956 1.357

Vibrational wavenumbers, cm⁻¹: 57, 69, 122, 154, 170, 214, 231, 310, 344, 390, 428, 514, 581, 652, 692, 715, 866, 893, 916, 940, 942, 953, 961, 966, 972, 995, 1086, 1115, 1149, 1171, 1198, 1219, 1261, 1327, 1453, 1472, 1478, 1617, 2244, 2250, 2253, 3042, 3054, 3059, 3113, 3148, 3160, 3226
Zero-point energy: 354 kJ/mol
Entropy at 298.15 K (vibrations below 60 cm^-1 counted as 60): 415.5 J/(mol K)
Rotational constants (GHz): 3.726, 0.695, 0.640

C[S@](=O)[C@H]1C=C(C(F)(F)F)C1, C6H7F3OS:

18
C[S@](=O)[C@H]1C=C(C(F)(F)F)C1
C 1.012 2.650 -0.762
S 1.270 1.457 0.557
O 2.734 1.290 0.700
C 0.676 0.032 -0.377
C 0.648 -1.236 0.443
C -0.685 -1.327 0.388
C -1.662 -2.296 0.943
F -2.380 -2.874 -0.029
F -1.058 -3.263 1.632
F -2.532 -1.691 1.762
C -0.882 -0.078 -0.439
H 1.336 3.616 -0.383
H -0.045 2.688 -1.024
H 1.623 2.359 -1.614
H 1.216 -0.010 -1.323
H 1.430 -1.822 0.900
H -1.282 -0.225 -1.439
H -1.418 0.729 0.062

Vibrational wavenumbers, cm⁻¹: 38, 55, 66, 147, 169, 181, 212, 243, 330, 350, 398, 427, 462, 468, 590, 599, 688, 704, 751, 889, 913, 918, 948, 953, 990, 1019, 1102, 1120, 1128, 1180, 1193, 1208, 1223, 1226, 1282, 1331, 1375, 1453, 1474, 1477, 1693, 3042, 3065, 3081, 3129, 3147, 3159, 3241
Zero-point energy: 328 kJ/mol
Entropy at 298.15 K (vibrations below 60 cm^-1 counted as 60): 443.0 J/(mol K)
Rotational constants (GHz): 2.403, 0.442, 0.417